Distorted molecules, computed positions (Å) and forces (eV/Å, ±0.009). Atoms in the order of the SMILES, hydrogens last

# CC#C[C@H]1C=C(CO)C1

Energy above the relaxed shape: 5.379 eV

Positions:
C1 -3.817 -0.705 -0.315
C2 -2.453 -0.513 -0.569
C3 -1.281 -0.267 -0.846
C4 0.070 -0.413 -1.261
C5 0.850 0.876 -0.665
C6 1.798 0.468 0.015
C7 2.703 0.986 0.815
O8 2.522 0.718 2.277
C9 1.025 -0.969 -0.291
H10 -4.131 0.381 0.283
H11 -4.014 -1.405 0.359
H12 -4.419 -0.811 -1.162
H13 0.274 -0.573 -2.390
H14 0.609 2.111 -1.270
H15 3.818 0.667 0.560
H16 2.783 1.998 0.899
H17 1.720 0.868 2.535
H18 0.738 -1.453 0.587
H19 1.849 -1.642 -0.469

Forces:
C1 -0.862 6.365 1.101
C2 3.652 0.407 -1.182
C3 -2.847 -1.802 0.108
C4 1.950 3.479 -0.806
C5 -6.340 7.190 -8.875
C6 -3.166 -6.747 -0.628
C7 7.298 0.007 5.850
O8 7.925 -2.367 -3.140
C9 4.843 -1.458 2.343
H10 0.279 -2.901 -1.706
H11 -0.738 -3.138 2.755
H12 -0.824 -0.036 -1.312
H13 -0.458 0.179 2.065
H14 0.683 -3.199 2.147
H15 -2.211 0.166 0.751
H16 -0.190 3.111 -1.114
H17 -7.444 1.482 1.807
H18 -1.672 -0.156 1.606
H19 0.122 -0.582 -1.773

Bond to hydrogen, length, relaxed length, force on H away from its neighbour:
C1–H10 1.279 1.088 -3.330
C1–H11 0.992 1.089 4.235
C1–H12 1.045 1.089 1.542
C4–H13 1.158 1.090 -2.118
C5–H14 1.396 1.082 -3.878
C7–H15 1.187 1.089 -2.282
C7–H16 1.019 1.093 2.984
O8–H17 0.856 0.959 7.781
C9–H18 1.043 1.088 1.885
C9–H19 1.079 1.090 0.749

# COC(=O)C(=O)/C=C/[C@H](O)[N+](=O)[O-]

Energy above the relaxed shape: 1.409 eV

Positions:
C1 -0.573 3.522 2.595
O2 -0.046 2.305 2.422
C3 -0.254 1.714 1.218
O4 -1.085 2.159 0.448
C5 0.501 0.436 0.882
O6 1.298 -0.038 1.637
C7 0.114 -0.198 -0.382
C8 0.800 -1.299 -0.769
C9 0.529 -1.943 -2.131
O10 -0.445 -1.397 -2.909
N11 0.197 -3.495 -1.777
O12 1.104 -4.129 -1.368
O13 -0.990 -3.733 -1.760
H14 -0.474 4.274 1.915
H15 -0.233 3.792 3.695
H16 -1.756 3.253 2.792
H17 -0.529 0.429 -1.071
H18 1.490 -1.740 -0.083
H19 1.521 -2.086 -2.644
H20 -1.254 -1.726 -2.542

Forces:
C1 -5.082 -0.564 6.764
O2 3.164 -3.739 -2.253
C3 -1.652 1.539 0.082
O4 0.759 -0.286 0.190
C5 -0.605 0.099 0.494
O6 0.861 -0.226 0.866
C7 0.167 0.704 -1.892
C8 -1.913 0.713 -0.839
C9 2.052 -1.149 0.516
O10 1.102 -0.076 0.021
N11 -1.185 3.745 -0.121
O12 1.507 -1.729 0.441
O13 -0.575 -0.783 -0.240
H14 0.655 1.609 -2.119
H15 -0.457 0.058 -2.465
H16 2.384 1.500 -0.763
H17 0.626 -1.268 0.913
H18 0.421 -0.393 0.124
H19 -1.157 0.464 0.051
H20 -1.070 -0.218 0.231

Bond to hydrogen, length, relaxed length, force on H away from its neighbour:
C1–H14 1.019 1.087 2.666
C1–H15 1.183 1.083 -2.411
C1–H16 1.229 1.088 -2.745
C7–H17 1.132 1.080 -1.614
C8–H18 1.068 1.083 0.514
C9–H19 1.126 1.088 -1.102
O10–H20 0.947 0.966 1.079